Calculated geometry (isolated molecules, Å, at the energy minimum)

31
C10H18O2S
C 1.72 0.06 -1.40
H 2.69 0.49 -1.67
H -2.57 2.98 -2.34
H 0.33 -0.84 1.64
H 0.94 0.75 -1.70
C -0.24 -3.17 0.65
H 1.61 -0.87 -1.96
C 0.32 -0.74 0.55
H 3.75 -0.77 0.27
S -2.46 2.64 -0.01
H -3.75 0.98 1.21
H 1.18 1.88 0.58
C -2.78 1.07 0.75
C -1.86 0.10 0.81
H 1.90 0.99 1.93
H -1.92 1.36 -1.94
H -0.50 -4.10 0.18
H -0.12 -3.17 1.73
H -0.18 -2.07 -1.14
C 1.68 -0.18 0.11
C -2.69 2.10 -1.71
H 2.74 -1.39 1.58
C 2.77 -1.18 0.51
H -2.04 -0.84 1.32
H 2.91 1.53 0.59
C -0.05 -2.06 -0.06
H -3.69 1.69 -1.81
H 2.66 -2.13 -0.02
C 1.93 1.14 0.85
O -3.61 3.51 0.33
O -0.67 0.24 0.20
SMILES: C=C[C@H](O/C=C\[S@@](C)=O)C(C)(C)C

22
C7H10F2O2S
H 4.33 -1.72 -2.00
H -3.19 -0.37 1.61
H -2.38 2.48 0.16
C -2.60 1.57 -0.39
C -1.79 0.39 0.11
S 2.86 -1.35 -0.19
H 2.21 1.03 0.01
C 1.78 0.05 -0.11
H 2.81 -0.93 -2.53
C -1.37 0.08 2.55
C 0.47 -0.19 -0.09
H -0.35 0.44 2.45
C -2.18 -0.01 1.50
O -0.44 0.81 0.02
H -1.97 -0.44 -0.59
C 3.60 -0.94 -1.78
F -2.35 1.78 -1.70
H -1.70 -0.22 3.53
O 2.01 -2.54 -0.41
H 0.09 -1.21 -0.17
F -3.92 1.28 -0.26
H 4.09 0.03 -1.71
SMILES: C=C[C@H](O/C=C/[S@](C)=O)C(F)F

22
C7H10F2O2S
H 2.74 1.44 2.14
C 0.67 1.53 1.87
H 0.97 -3.36 -1.34
F -2.41 1.90 -0.09
C -1.23 2.29 0.46
H -0.60 2.71 -0.32
H 2.05 0.36 0.80
S 0.25 -1.35 -2.38
C -0.57 1.10 1.16
C 1.89 1.09 1.59
C -1.12 -1.50 -1.25
H 1.56 -1.91 -0.47
H -2.11 -0.77 0.48
O -0.13 -2.13 -3.59
H 0.51 2.26 2.66
C 1.39 -2.37 -1.44
C -1.25 -0.73 -0.18
O -0.25 0.13 0.18
H -1.30 0.70 1.87
H 2.32 -2.41 -2.01
H -1.87 -2.22 -1.54
F -1.51 3.24 1.38
SMILES: C=C[C@H](O/C=C\[S@@](C)=O)C(F)F

26
C9H14O2S
H -1.34 -3.75 -0.02
H -0.75 -1.20 2.41
H -1.61 -0.50 -0.48
H 2.86 -0.48 -0.42
H 0.51 0.19 -0.65
C -2.33 -3.41 -0.30
H 4.04 0.61 0.44
C -0.43 1.99 0.04
C 1.98 1.43 0.27
O -2.54 -2.69 2.22
C 0.58 0.89 0.19
C -1.55 -0.98 0.48
O 0.36 0.17 1.41
H -3.05 -4.22 -0.23
H -1.77 3.07 -1.18
H 3.36 2.51 -1.08
H -0.56 2.63 0.91
H -0.97 1.60 -1.96
C 2.71 1.65 -1.02
S -2.83 -2.14 0.87
C -1.09 2.23 -1.09
H 2.19 1.41 -1.93
H -2.34 -2.99 -1.31
C -0.67 -0.69 1.45
C 3.11 0.52 -0.11
H 2.15 2.13 1.07
SMILES: C=C[C@H](O/C=C/[S@@](C)=O)C1CC1